Electron affinities of radicals (calculated, isolated molecules, 298.15 K, ±2 kJ/mol)

radical                                anion                                   electron affinity (kJ/mol)
CCCC=Cc1cccc(C[NH])c1                  CCCC=Cc1cccc(C[NH-])c1                  101.8
O=C(C[N]Nc1ccn[nH]1)c1nc2ccncc2[nH]1   O=C(C[N-]Nc1ccn[nH]1)c1nc2ccncc2[nH]1   184.9
O=C(CN[N]c1ccn[nH]1)c1nc2ccncc2[nH]1   O=C(CN[N-]c1ccn[nH]1)c1nc2ccncc2[nH]1   194.0
[CH2]C(=O)Oc1cccc(OCCC)c1              [CH2-]C(=O)Oc1cccc(OCCC)c1              214.9
CSC(C)[CH]S(C)(=O)=O                   CSC(C)[CH-]S(C)(=O)=O                   222.9
[CH2]S(=O)(=O)CC(C)SC                  [CH2-]S(=O)(=O)CC(C)SC                  232.6
[CH2]C(=O)c1nnoc1Cl                    [CH2-]C(=O)c1nnoc1Cl                    238.8
O=C([CH]NNc1ccn[nH]1)c1nc2ccncc2[nH]1  O=C([CH-]NNc1ccn[nH]1)c1nc2ccncc2[nH]1  258.7
O=C(CNNC1=CC=N[N]1)c1nc2ccncc2[nH]1    O=C(CNNc1ccn[n-]1)c1nc2ccncc2[nH]1      303.2
CSC[N]C(=O)c1cccc(Br)c1                CSC[N-]C(=O)c1cccc(Br)c1                322.6
O=C(CNNc1ccn[nH]1)C1=Nc2ccncc2[N]1     O=C(CNNc1ccn[nH]1)c1nc2ccncc2[n-]1      414.8
CN(C)COP([O])(=O)OP(=O)(O)O            CN(C)COP(=O)([O-])OP(=O)(O)O            459.5
CN(C)COP(=O)(O)OP([O])(=O)O            CN(C)COP(=O)(O)OP(=O)([O-])O            488.7